## Computed bond dissociation enthalpies (gas phase, 298.15 K, some bonds left out, ±2 kJ/mol)

### CC(C)(C)c1ccc(O)nc1

bond: radicals formed | bond dissociation enthalpy (kJ/mol)
C-C: [CH3] + C[C](C)c1ccc(O)nc1 | 318.0
O-H: CC(C)(C)c1ccc([O])nc1 + [H] | 396.7
C-C: C[C](C)C + Oc1cc[c]cn1 | 418.2
C-H: [CH2]C(C)(C)c1ccc(O)nc1 + [H] | 428.2
C-H: CC(C)(C)c1[c]nc(O)cc1 + [H] | 446.9
C-H: CC(C)(C)c1[c]cc(O)nc1 + [H] | 465.5
C-H: CC(C)(C)c1c[c]c(O)nc1 + [H] | 478.6
C-O: CC(C)(C)c1cc[c]nc1 + [OH] | 478.9

### CN(C)c1c[nH]c(=O)nc1N

C-N: [CH3] + C[N]c1c[nH]c(=O)nc1N | 260.5
C-H: [CH2]N(C)c1c[nH]c(=O)nc1N + [H] | 387.3
N-H: CN(C)C1=C[N]C(=O)N=C1N + [H] | 392.8
C-N: C[N]C + Nc1[c]c[nH]c(=O)n1 | 405.5
N-H: CN(C)c1c[nH]c(=O)nc1[NH] + [H] | 429.6
C-N: CN(C)c1[c]nc(=O)[nH]c1 + [NH2] | 445.6
C-H: CN(C)c1[c][nH]c(=O)nc1N + [H] | 467.7

### COC1CCCCC1F

C-O: [CH3] + [O]C1CCCCC1F | 352.5
C-O: C[O] + FC1[CH]CCCC1 | 361.9
C-H: CO[C]1CCCCC1F + [H] | 394.4
C-H: [CH2]OC1CCCCC1F + [H] | 401.2
C-H: COC1CCCC[C]1F + [H] | 411.8
C-H: COC1C[CH]CCC1F + [H] | 415.2
C-H: COC1CC[CH]CC1F + [H] | 415.8
C-H: COC1[CH]CCCC1F + [H] | 417.7
C-H: COC1CCC[CH]C1F + [H] | 418.3
C-F: COC1[CH]CCCC1 + [F] | 480.5

### CCc1cc(NC(C)=O)ccc1C(C)(C)C

C-C: CCc1cc(NC(C)=O)ccc1[C](C)C + [CH3] | 316.4
C-C: [CH3] + [CH2]c1cc(NC(C)=O)ccc1C(C)(C)C | 321.4
C-N: CCc1cc([NH])ccc1C(C)(C)C + C[C]=O | 346.5
C-H: C[CH]c1cc(NC(C)=O)ccc1C(C)(C)C + [H] | 365.2
C-C: CCc1cc(N[C]=O)ccc1C(C)(C)C + [CH3] | 366.5
C-C: CCc1[c]ccc(NC(C)=O)c1 + C[C](C)C | 389.5
C-C: [CH2]C + CC(=O)Nc1c[c]c(C(C)(C)C)cc1 | 399.5
N-H: CCc1cc([N]C(C)=O)ccc1C(C)(C)C + [H] | 399.5
C-H: [CH2]C(=O)Nc1ccc(C(C)(C)C)c(CC)c1 + [H] | 409.0
C-H: [CH2]C(C)(C)c1ccc(NC(C)=O)cc1CC + [H] | 418.6
C-H: [CH2]Cc1cc(NC(C)=O)ccc1C(C)(C)C + [H] | 424.7
C-H: CCc1cc(NC(C)=O)c[c]c1C(C)(C)C + [H] | 459.5
C-N: CCc1c[c]ccc1C(C)(C)C + CC([NH])=O | 461.1
C-H: CCc1[c]c(NC(C)=O)ccc1C(C)(C)C + [H] | 469.5
C-H: CCc1cc(NC(C)=O)[c]cc1C(C)(C)C + [H] | 472.0

### CCc1ncon1

C-C: [CH3] + [CH2]c1ncon1 | 343.4
C-H: C[CH]c1ncon1 + [H] | 378.8
C-H: [CH2]Cc1ncon1 + [H] | 428.3
C-C: [CH2]C + [c]1ncon1 | 471.7
C-H: CCc1n[c]on1 + [H] | 495.9

### O=C(O)CC(=O)OO[N+](=O)[O-]

N-O: [O]OC(=O)CC(=O)O + O=[N+][O-] | 116.5
O-O: [O]C(=O)CC(=O)O + [O][N+](=O)[O-] | 127.9
C-C: O=[C]O + [CH2]C(=O)OO[N+](=O)[O-] | 356.4
C-H: O=C(O)[CH]C(=O)OO[N+](=O)[O-] + [H] | 397.3
C-O: O=[C]CC(=O)OO[N+](=O)[O-] + [OH] | 458.5
O-H: [O]C(=O)CC(=O)OO[N+](=O)[O-] + [H] | 467.6

### C[Si](C)(C)CC(=O)OCS

C-S: [CH2]OC(=O)C[Si](C)(C)C + [SH] | 314.5
C-O: C[Si](C)(C)CC([O])=O + [CH2]S | 346.6
S-H: C[Si](C)(C)CC(=O)OC[S] + [H] | 367.2
C-Si: C[Si](C)C + [CH2]C(=O)OCS | 381.4
C-Si: [CH3] + C[Si](C)CC(=O)OCS | 388.8
C-C: [CH2][Si](C)(C)C + O=[C]OCS | 402.8
C-H: C[Si](C)(C)CC(=O)O[CH]S + [H] | 407.3
C-H: C[Si](C)(C)[CH]C(=O)OCS + [H] | 407.3
C-O: C[Si](C)(C)C[C]=O + [O]CS | 417.8
C-H: [CH2][Si](C)(C)CC(=O)OCS + [H] | 424.6

### OB(O)C1CCCC(F)C1

C-H: OB(O)[C]1CCCC(F)C1 + [H] | 377.5
C-H: OB(O)C1CCC[C](F)C1 + [H] | 406.8
C-H: OB(O)C1C[CH]CC(F)C1 + [H] | 410.1
C-H: OB(O)C1[CH]CCC(F)C1 + [H] | 411.2
C-H: OB(O)C1[CH]C(F)CCC1 + [H] | 414.0
C-B: O[B]O + FC1C[CH]CCC1 | 415.9
C-H: OB(O)C1CC[CH]C(F)C1 + [H] | 420.0
O-H: [O]B(O)C1CCCC(F)C1 + [H] | 472.4
C-F: OB(O)C1C[CH]CCC1 + [F] | 482.3
B-O: [OH] + O[B]C1CCCC(F)C1 | 620.0